## Proton affinities, calculated (isolated molecules, 298.15 K, ±0.5 kcal/mol)

### C=COCC(=C)CC#N

ion formed: atom; proton affinity (kcal/mol)
- C=COCC(=C)CC#[NH+]: N; 194.0
- C=C[OH+]CC(=C)CC#N: O; 190.5

### CC(=O)NC1CCCC(S(C)(=O)=O)C1

- CC(=[OH+])NC1CCCC(S(C)(=O)=O)C1: O; 224.3